Relaxed molecules: computed positions (Å); atoms in the order of the SMILES, hydrogens last

**C=CCC[C@H](Br)C=C**

atom x y z
C1 -0.52 2.58 -1.08
C2 0.57 1.88 -0.79
C3 0.93 1.41 0.58
C4 0.92 -0.11 0.70
C5 -0.43 -0.75 0.42
Br6 -1.72 -0.17 1.80
C7 -0.40 -2.23 0.43
C8 -0.82 -2.97 -0.60
H9 -1.23 2.86 -0.31
H10 -0.74 2.88 -2.10
H11 1.25 1.60 -1.59
H12 0.24 1.84 1.31
H13 1.93 1.76 0.84
H14 1.26 -0.42 1.68
H15 1.62 -0.54 -0.03
H16 -0.86 -0.37 -0.51
H17 0.01 -2.70 1.31
H18 -0.76 -4.05 -0.58
H19 -1.24 -2.51 -1.48

**FCCO/C=C/[SiH3]**

atom x y z
F1 0.09 -0.16 -3.58
C2 0.65 0.82 -2.78
C3 0.63 0.38 -1.34
O4 -0.71 0.42 -0.89
C5 -0.92 0.03 0.38
C6 -0.03 -0.40 1.28
Si7 -0.57 -0.87 2.98
H8 1.68 0.98 -3.11
H9 0.07 1.73 -2.91
H10 1.03 -0.63 -1.26
H11 1.25 1.05 -0.75
H12 -1.98 0.11 0.61
H13 1.02 -0.46 1.01
H14 -0.27 -2.29 3.27
H15 0.10 -0.06 4.01
H16 -2.03 -0.66 3.07

**N#C[C@](N)(F)Cc1ccc(Cl)cc1**

atom x y z
N1 3.09 -3.11 1.46
C2 2.28 -2.49 0.91
C3 1.25 -1.67 0.23
N4 0.00 -2.31 0.33
F5 1.69 -1.56 -1.10
C6 1.23 -0.26 0.82
C7 0.14 0.58 0.22
C8 0.31 1.19 -1.02
C9 -0.71 1.95 -1.59
C10 -1.90 2.10 -0.90
Cl11 -3.17 3.05 -1.60
C12 -2.10 1.51 0.34
C13 -1.07 0.76 0.89
H14 0.01 -3.24 -0.06
H15 -0.73 -1.75 -0.10
H16 2.20 0.18 0.65
H17 1.09 -0.36 1.90
H18 1.24 1.06 -1.55
H19 -0.58 2.42 -2.55
H20 -3.03 1.65 0.86
H21 -1.22 0.30 1.86

**CC#C[C@@H]1CC[C@@H](OC(F)(F)F)CC1**

atom x y z
C1 4.01 2.23 2.11
C2 2.80 1.81 1.41
C3 1.79 1.48 0.84
C4 0.57 1.05 0.16
C5 -0.46 0.50 1.15
C6 -1.73 0.05 0.45
C7 -1.41 -0.97 -0.63
O8 -2.66 -1.28 -1.31
C9 -2.91 -2.58 -1.47
F10 -4.04 -2.70 -2.14
F11 -3.04 -3.24 -0.31
F12 -1.95 -3.21 -2.16
C13 -0.41 -0.43 -1.63
C14 0.86 0.01 -0.93
H15 4.02 1.85 3.13
H16 4.90 1.85 1.60
H17 4.08 3.31 2.15
H18 0.12 1.92 -0.33
H19 -0.69 1.25 1.91
H20 -0.01 -0.35 1.68
H21 -2.44 -0.37 1.15
H22 -2.22 0.91 -0.03
H23 -1.03 -1.88 -0.16
H24 -0.20 -1.20 -2.38
H25 -0.87 0.41 -2.15
H26 1.35 -0.85 -0.46
H27 1.57 0.42 -1.65

**CN(C)C[SiH2]Br**

atom x y z
C1 -0.94 -1.08 0.72
N2 -0.24 0.19 0.58
C3 -1.14 1.29 0.92
C4 0.29 0.34 -0.77
Si5 1.96 -0.49 -0.85
Br6 2.64 -0.51 -2.96
H7 -0.28 -1.90 0.48
H8 -1.28 -1.20 1.75
H9 -1.82 -1.14 0.06
H10 -2.01 1.33 0.25
H11 -1.50 1.16 1.94
H12 -0.60 2.23 0.86
H13 0.47 1.40 -0.97
H14 -0.41 -0.01 -1.55
H15 2.94 0.27 -0.07
H16 1.92 -1.89 -0.39

**C#CC[C@H]1N[C@@H]1Cl**

atom x y z
C1 -0.42 0.75 2.31
C2 0.24 0.77 1.30
C3 1.01 0.75 0.06
C4 0.48 -0.25 -0.94
N5 -0.04 -1.56 -0.52
C6 -0.95 -0.56 -1.03
Cl7 -1.70 -0.91 -2.58
H8 -0.99 0.76 3.21
H9 2.05 0.49 0.30
H10 1.02 1.74 -0.39
H11 1.06 -0.31 -1.86
H12 -0.13 -1.59 0.50
H13 -1.64 -0.08 -0.36

**ClC/C=C/C=C\C1CC1**

atom x y z
Cl1 -1.21 4.43 -0.53
C2 0.29 3.45 -0.35
C3 0.10 2.39 0.68
C4 0.17 1.08 0.40
C5 0.00 0.05 1.41
C6 0.11 -1.27 1.16
C7 0.46 -1.85 -0.17
C8 -0.15 -3.15 -0.58
C9 -0.58 -1.88 -1.26
H10 0.51 3.02 -1.32
H11 1.06 4.15 -0.07
H12 -0.10 2.73 1.69
H13 0.36 0.77 -0.61
H14 -0.24 0.37 2.41
H15 -0.03 -1.96 1.98
H16 1.47 -1.67 -0.50
H17 -0.85 -3.61 0.11
H18 0.46 -3.85 -1.14
H19 -0.26 -1.72 -2.28
H20 -1.56 -1.49 -1.02

**O=C[C@H]1CC[C@@H]([N+](=O)[O-])C1=O**

atom x y z
O1 -1.39 0.16 -2.47
C2 -0.69 -0.71 -2.01
C3 0.56 -0.42 -1.18
C4 0.74 1.05 -0.85
C5 -0.04 1.23 0.46
C6 0.28 -0.04 1.24
N7 -0.77 -0.42 2.23
O8 -1.90 -0.55 1.80
O9 -0.42 -0.58 3.39
C10 0.38 -1.12 0.16
O11 0.31 -2.31 0.35
H12 -0.92 -1.78 -2.15
H13 1.39 -0.89 -1.71
H14 1.79 1.27 -0.70
H15 0.35 1.69 -1.63
H16 0.23 2.13 1.01
H17 -1.11 1.26 0.25
H18 1.21 0.02 1.79